Calculated bond lengths and angles of NC[C@@H]1C[C@H](Nc2ccc3cccc(N)c3c2)[C@@H]2CC[C@@H]12 (isolated molecules, atoms numbered as in the SMILES, hydrogens last):

| bond | length (Å) |
| --- | --- |
| N1-C2 | 1.459 |
| C2-C3 | 1.521 |
| C3-C4 | 1.573 |
| C4-C5 | 1.569 |
| C5-N6 | 1.452 |
| N6-C7 | 1.393 |
| C7:C8 | 1.421 |
| C8:C9 | 1.365 |
| C9:C10 | 1.419 |
| C10:C11 | 1.414 |
| C11:C12 | 1.371 |
| C12:C13 | 1.408 |
| C13:C14 | 1.377 |
| C14-N15 | 1.403 |
| C14:C16 | 1.427 |
| C16:C17 | 1.418 |
| C5-C18 | 1.524 |
| C18-C19 | 1.549 |
| C19-C20 | 1.566 |
| C20-C21 | 1.551 |
| C21-C3 | 1.517 |
| C17:C7 | 1.378 |
| C21-C18 | 1.508 |
| C16:C10 | 1.417 |

| angle | value (degrees) |
| --- | --- |
| N1-C2-C3 | 115.2 |
| C2-C3-C4 | 112.7 |
| C2-C3-C21 | 115.9 |
| C4-C3-C21 | 99.4 |
| C3-C4-C5 | 109.6 |
| C4-C5-N6 | 110.3 |
| C4-C5-C18 | 99.4 |
| N6-C5-C18 | 112.4 |
| C5-N6-C7 | 119.3 |
| N6-C7-C8 | 118.1 |
| N6-C7-C17 | 122.9 |
| C8-C7-C17 | 119.1 |
| C7-C8-C9 | 120.7 |
| C8-C9-C10 | 121.4 |